Reaction thermochemistry, computed (gas phase, 298.15 K, from a machine-learned potential, ±3 kJ/mol)

| reaction | type | ΔH (kJ/mol) |
| --- | --- | --- |
| CN(C)N1CCC(CN)CC1=O + ClCl → CN(CCl)N1CCC(CN)CC1=O + Cl | chlorination of a saturated carbon | -126.5 |